Proton affinities of COCC(C)N[N+](=O)[O-], calculated (gas phase, 298.15 K, machine-learned potential, ±2 kJ/mol)

ion formed	atom	proton affinity (kJ/mol)
C[OH+]CC(C)N[N+](=O)[O-]	O	847
COCC(C)[NH2+][N+](=O)[O-]	N	820